A distorted molecule, computed forces (kcal/mol/Å, ±0.2) and positions (Å). Atoms in the order of the SMILES, hydrogens last

## C=C[C@H](S/C=C\C(N)=O)c1ccccc1

Energy above the relaxed shape: 248.5 kcal/mol

atom Fx Fy Fz x y z
C1 39.0 63.6 47.0 1.513 2.147 -2.902
C2 54.7 108.2 -66.3 1.281 1.939 -1.583
C3 -82.8 -221.5 -1.9 0.629 0.870 -1.148
S4 14.6 11.7 3.3 -1.044 1.265 -0.445
C5 -94.4 44.1 15.7 -1.628 -0.320 -0.116
C6 -9.6 7.9 36.3 -2.915 -0.639 0.255
C7 38.6 -185.8 18.1 -3.866 0.536 0.697
N8 114.8 663.9 -343.8 -4.996 0.018 1.389
O9 -28.0 87.4 2.0 -3.407 1.603 0.532
C10 -26.8 -79.0 7.9 1.576 0.006 -0.286
C11 30.8 63.6 148.0 1.608 0.201 1.025
C12 -29.3 -167.0 -591.3 2.415 -0.513 2.097
C13 -89.2 68.7 -69.4 2.987 -1.774 1.610
C14 -4.1 181.5 140.6 2.588 -2.337 0.279
C15 -42.8 -38.5 -169.4 1.977 -1.377 -0.447
H16 -6.6 -14.7 -12.8 2.076 3.086 -3.054
H17 -13.5 -13.1 -1.0 1.363 1.518 -3.747
H18 7.5 18.2 -24.8 1.589 2.534 -0.712
H19 15.1 35.4 34.7 0.337 0.131 -2.038
H20 64.7 -68.8 -17.9 -1.059 -1.092 -0.369
H21 13.0 35.1 -26.1 -3.190 -1.687 0.637
H22 22.8 -58.6 -12.5 -5.540 0.914 1.699
H23 -123.1 -528.6 328.8 -5.178 -0.590 1.797
H24 14.9 -17.4 -5.0 1.032 1.088 1.409
H25 16.9 112.9 475.0 2.449 -0.352 2.897
H26 54.9 -63.1 76.1 3.365 -2.406 2.257
H27 41.8 -113.4 -42.4 2.872 -3.070 -0.285
H28 6.1 67.4 51.1 1.729 -2.054 -1.528

Bond to hydrogen, length, relaxed length, force on H away from its neighbour:
C1–H16 1.105 1.078 -14.1
C1–H17 1.064 1.083 10.4
C2–H18 1.099 1.084 -7.7
C3–H19 1.193 1.092 -51.5
C5–H20 0.992 1.082 95.2
C6–H21 1.149 1.081 -43.8
N8–H22 1.093 1.004 -62.9
N8–H23 0.754 1.001 633.5
C11–H24 1.125 1.082 -23.1
C12–H25 0.817 1.081 488.2
C13–H26 0.980 1.081 112.1
C14–H27 0.967 1.081 122.9
C15–H28 1.299 1.082 -78.8